Calculated positions (Å), relaxed molecules. Atoms in the order of the SMILES, hydrogens last

O1: at (-0.145, 3.309, 0.539)
C2: at (-0.021, 2.118, 0.554)
N3: at (1.031, 1.270, 0.329)
C4: at (0.273, 0.024, 0.449)
C5: at (0.124, -0.734, -0.831)
C6: at (-0.038, -2.184, -0.819)
O7: at (1.225, -1.594, -1.137)
C8: at (-0.939, 0.908, 0.845)
F9: at (-2.038, 0.792, 0.041)
H10: at (1.997, 1.446, 0.106)
H11: at (0.640, -0.636, 1.235)
H12: at (-0.255, -0.171, -1.675)
H13: at (-0.070, -2.708, 0.128)
H14: at (-0.539, -2.665, -1.648)
H15: at (-1.247, 0.822, 1.884)

SMILES: O=C1N[C@H]([C@@H]2CO2)[C@@H]1F

C1: at (2.076, -1.008, -0.179)
C2: at (0.966, -0.797, 0.798)
C3: at (-0.163, -0.126, 0.551)
S4: at (-0.552, 0.636, -0.981)
C5: at (-2.159, 1.325, -0.551)
H6: at (3.013, -0.601, 0.204)
H7: at (2.237, -2.071, -0.360)
H8: at (1.867, -0.531, -1.135)
H9: at (1.082, -1.220, 1.788)
H10: at (-0.919, -0.019, 1.317)
H11: at (-2.527, 1.841, -1.434)
H12: at (-2.066, 2.038, 0.265)
H13: at (-2.858, 0.536, -0.284)

SMILES: C/C=C\SC